Calculated positions (Å), relaxed molecules. Atoms in no particular order

atom x y z
C1 1.63 0.78 -0.49
H2 -0.42 -1.48 1.85
H3 4.06 1.05 0.34
H4 -1.70 -0.79 -2.23
H5 2.21 1.42 -1.14
N6 3.66 0.20 0.71
C7 0.27 0.64 -0.68
H8 -0.21 1.19 -1.48
C9 -1.96 -0.34 -0.06
C10 0.15 -0.85 1.19
C11 2.28 0.10 0.55
H12 -3.14 -1.59 -1.51
H13 2.00 -1.25 2.20
H14 3.99 0.01 1.64
H15 -2.42 -0.91 0.74
C16 -0.49 -0.18 0.15
C17 1.52 -0.71 1.39
O18 -2.99 1.97 0.20
C19 -2.77 0.94 -0.34
O20 -3.22 0.52 -1.57
C21 -2.47 -0.74 -1.46

Bonds of each atom but hydrogen, with their lengths:
C1: H5 1.08, C7 1.38, C11 1.40
N6: H3 1.01, C11 1.39, H14 1.00
C7: C1 1.38, H8 1.08, C16 1.39
C9: H15 1.08, C16 1.49, C19 1.54, C21 1.54
C10: H2 1.08, C16 1.39, C17 1.39
C11: C1 1.40, N6 1.39, C17 1.39
C16: C7 1.39, C9 1.49, C10 1.39
C17: C10 1.39, C11 1.39, H13 1.09
O18: C19 1.18
C19: C9 1.54, O18 1.18, O20 1.38
O20: C19 1.38, C21 1.47
C21: H4 1.09, C9 1.54, H12 1.08, O20 1.47

Double bond: O18=C19
Aromatic bonds: C1:C7, C1:C11, C7:C16, C10:C16, C10:C17, C11:C17

SMILES: Nc1ccc([C@@H]2COC2=O)cc1

Atoms in the order of the SMILES: N6, C11, C17, C10, C16, C9, C21, O20, C19, O18, C7, C1

atom x y z
H1 1.48 0.89 0.85
C2 2.26 -1.80 1.19
N3 -4.05 -2.16 2.19
C4 -0.13 -1.49 0.74
H5 0.28 4.56 -3.54
H6 1.77 2.81 -0.57
H7 2.86 2.42 -1.88
H8 1.38 -1.76 -0.73
O9 3.04 -1.15 1.84
H10 1.66 0.13 -2.10
H11 -2.02 -1.15 3.56
O12 -4.86 -2.65 1.42
C13 1.86 2.23 -1.49
C14 -0.46 -1.17 2.06
C15 0.87 4.28 -2.67
C16 1.49 0.25 -0.02
C17 1.26 -1.21 0.21
C18 0.89 2.78 -2.53
H19 -0.87 -2.27 -1.12
O20 -4.28 -1.86 3.35
C21 -2.69 -1.93 1.68
O22 0.19 2.06 -3.20
H23 0.29 -0.75 2.71
C24 -1.11 -2.03 -0.10
H25 -3.17 -2.67 -0.26
C26 -1.74 -1.39 2.54
H27 0.43 4.72 -1.77
C28 1.66 0.77 -1.23
H29 2.21 -2.90 1.29
C30 -2.40 -2.25 0.37
H31 1.88 4.67 -2.76

Bonds of each atom but hydrogen, with their lengths:
C2: O9 1.21, C17 1.52, H29 1.11
N3: O12 1.22, O20 1.22, C21 1.47
C4: C14 1.40, C17 1.51, C24 1.40
O9: C2 1.21
O12: N3 1.22
C13: H6 1.09, H7 1.09, C18 1.52, C28 1.50
C14: C4 1.40, H23 1.08, C26 1.38
C15: H5 1.09, C18 1.51, H27 1.09, H31 1.09
C16: H1 1.08, C17 1.50, C28 1.33
C17: C2 1.52, C4 1.51, H8 1.10, C16 1.50
C18: C13 1.52, C15 1.51, O22 1.21
O20: N3 1.22
C21: N3 1.47, C26 1.39, C30 1.38
O22: C18 1.21
C24: C4 1.40, H19 1.07, C30 1.39
C26: H11 1.08, C14 1.38, C21 1.39
C28: H10 1.08, C13 1.50, C16 1.33
C30: C21 1.38, C24 1.39, H25 1.08

Double bonds: C2=O9, N3=O12, C16=C28, C18=O22
Aromatic bonds: C4:C14, C4:C24, C14:C26, C21:C26, C21:C30, C24:C30

SMILES: CC(=O)C/C=C/[C@@H](C=O)c1ccc([N+](=O)[O-])cc1

Atoms in the order of the SMILES: C15, C18, O22, C13, C28, C16, C17, C2, O9, C4, C24, C30, C21, N3, O12, O20, C26, C14